# Computed isomers (gas phase, 298.15 K)

## C5H10N2O (±0.18 kcal/mol)

isomer	ΔH relative to the lowest isomer listed (kcal/mol)
CC(=O)NC/C=C/N	3.5
CC(=O)NC/C=C\N	0.0

## C18H21N3OS (±1 kcal/mol)

isomer	ΔH relative to the lowest isomer listed (kcal/mol)
C#C[C@]1(CC)[C@@H](SC)CC[C@@H]1C(=O)Nc1cccc2n[nH]cc12	56.0
Nc1cncnc1[C@H](O)[C@H]1SCC[C@H]2Cc3ccccc3C[C@H]21	4.3
Nc1cccc(N[C@H]2CC[C@H](NC(=O)c3ccccc3)SC2)c1	0.0

## C14H26N2S2 (±0.3 kcal/mol)

isomer	ΔH relative to the lowest isomer listed (kcal/mol)
CS[C@H]1CCN[C@](/N=C\C2CCCCC2)(SC)C1	5.6
CS[C@H]1CCN[C@@](/N=C/C2CCCCC2)(SC)C1	0.0
CS[C@H]1CCN[C@](/N=C/C2CCCCC2)(SC)C1	0.0

## C13H15Cl (±0.2 kcal/mol)

isomer	ΔH relative to the lowest isomer listed (kcal/mol)
C=CC[C@H]1CC[C@H]1c1ccc(Cl)cc1	1.5
C=CC[C@H]1CC[C@@H]1c1ccc(Cl)cc1	0.0